Reaction energies, calculated (gas phase, 298.15 K, ±4 kJ/mol):

| reaction | type | ΔH (kJ/mol) |
| --- | --- | --- |
| C#CCOC1CCCC1B(O)O + ClCl → C#CCOC1CCCC1(Cl)B(O)O + Cl | chlorination of a saturated carbon | -138 |
| C#CCOCC(C)(C)c1c(CN)nnc2cnncc12 + [H][H] → C=CCOCC(C)(C)c1c(CN)nnc2cnncc12 | hydrogenation of the C#C bond to C=C | -173 |
| C#CCOc1ccc(COc2c(O)cccc2CN)cc1 + C → C#CC + COc1ccc(COc2c(O)cccc2CN)cc1 | exchange of groups with methane | 12 |
| C#CCOc1ccn[nH]1 + ClCl → C#CC(Cl)Oc1ccn[nH]1 + Cl | chlorination of a saturated carbon | -113 |
| C#CCOc1nc(CC(C(N)=O)C2(CN)CSCN2)c(CN)[nH]1 + C → C#CCOc1nc(CC(C(N)=O)C2(CN)CSCN2)c(C)[nH]1 + CN | exchange of groups with methane | 13 |
| C#CCOc1ncon1 + C → C#C + CCOc1ncon1 | exchange of groups with methane | 5 |